# Computed bonds broken and formed (isolated molecules, 298.15 K, bond dissociation enthalpies in kJ/mol, from a machine-learned potential, ±2 kJ/mol)

CC(C)C(C)(C)CC=O + O -> CC(O)C(C)(C)CC=O + C
Broken: C-C in CC(C)C(C)(C)CC=O 361.2, O-H in O 496.4
Formed: C-O in CC(O)C(C)(C)CC=O 404.4, C-H in C 438.0
ΔH = 857.6 - 842.4 = 15.2 kJ/mol